Bonds broken and formed, calculated (isolated molecules, 298.15 K, bond dissociation enthalpies in kJ/mol, machine-learned potential, ±2 kJ/mol)

C#CC(Cc1ccccc1)C(=O)NCC=C + hydrogen chloride, Cl -> C#CC(Cc1ccccc1)C(=O)NC(Cl)C=C + hydrogen, [H][H]
Broken: C-H in C#CC(Cc1ccccc1)C(=O)NCC=C 336.1, Cl-H in hydrogen chloride, Cl 431.1
Formed: C-Cl in C#CC(Cc1ccccc1)C(=O)NC(Cl)C=C 274.9, H-H in hydrogen, [H][H] 435.4
ΔH = 767.2 - 710.3 = 56.9 kJ/mol

O=C=CBr + ammonia, N -> NBr + ketene, C=C=O
Broken: Br-C in O=C=CBr 276.1, N-H in ammonia, N 448.6
Formed: Br-N in NBr 217.8, C-H in ketene, C=C=O 443.3
ΔH = 724.7 - 661.1 = 63.6 kJ/mol

COc1ccc(C2COCO2)cc1 + hydrogen chloride, Cl -> COc1ccc(C2COCO2)cc1Cl + hydrogen, [H][H]
Broken: C-H in COc1ccc(C2COCO2)cc1 470.7, Cl-H in hydrogen chloride, Cl 431.1
Formed: C-Cl in COc1ccc(C2COCO2)cc1Cl 397.4, H-H in hydrogen, [H][H] 435.4
ΔH = 901.8 - 832.8 = 69.0 kJ/mol